## Enthalpies of homolysis of C[Si](C)(C)c1cc2ccnnc2cc1N (computed, isolated molecules, 298.15 K, machine-learned potential, ±0.6 kcal/mol)

bond: radicals formed; enthalpy of homolysis (kcal/mol)
C-H: C[Si](C)(C)c1cc2ccnnc2[c]c1N + [H] (hydrogen atom); 115.3
C-H: C[Si](C)(C)c1cc2[c]cnnc2cc1N + [H] (hydrogen atom); 111.1
C-H: C[Si](C)(C)c1[c]c2ccnnc2cc1N + [H] (hydrogen atom); 110.7
C-H: C[Si](C)(C)c1cc2c[c]nnc2cc1N + [H] (hydrogen atom); 110.4
C-Si: C[Si](C)C + Nc1[c]cc2ccnnc2c1; 103.5
C-N: C[Si](C)(C)c1[c]cc2nnccc2c1 + [NH2] (amino radical); 103.1
C-H: [CH2][Si](C)(C)c1cc2ccnnc2cc1N + [H] (hydrogen atom); 99.9
C-Si: [CH3] (methyl radical) + C[Si](C)c1cc2ccnnc2cc1N; 90.6
N-H: C[Si](C)(C)c1cc2ccnnc2cc1[NH] + [H] (hydrogen atom); 89.0